Proton affinities of CCC(=O)NCCN (computed, gas phase, 298.15 K, from a machine-learned potential, ±0.02 eV):

ion formed,atom,proton affinity (eV)
CCC(=O)NCC[NH3+],N,10.089